**Enthalpies of isomers of C9H11N (calculated, gas phase, 298.15 K, machine-learned potential, ±0.2 kcal/mol)**

isomer: enthalpy above the lowest of these (kcal/mol)
- C=C(C)/C=C/C=C\CC#N: 2.0
- C=C(C)/C=C/C=C/CC#N: 0.0
- C=C(C)/C=C\C=C\CC#N: 3.9
- C=C(C)/C=C\C=C/CC#N: 6.4